Reaction energies, calculated (isolated molecules, 298.15 K, ±0.7 kcal/mol)

reaction: type; reaction enthalpy (kcal/mol); ΔG (kcal/mol)
BrC1CCC=CC1C1CO1 + O (water) → OCC(O)C1C=CCCC1Br: opening of the epoxide with water; -21.4; -10.2
BrC1CCC=CC1C1CO1 → C1=CC(C2CO2)=CCC1 + Br (hydrogen bromide): loss of hydrogen bromide; 15.1; 4.0
COC(C)(O)SC + OO (hydrogen peroxide) → COC(C)(O)S(C)=O + O (water): oxidation of the sulfur atom with hydrogen peroxide; -54.0; -52.0
COC(C)(O)SC + C (methane) → CC (ethane) + COC(O)SC: exchange of groups with methane; 7.5; 6.0
C#CCCC(=N)N + ClCl (chlorine) → C#CC(Cl)CC(=N)N + Cl (hydrogen chloride): chlorination of a saturated carbon; -25.8; -25.4
C#CCCC(=N)N + C (methane) → C#CCC (ethylacetylene) + CC(=N)N: exchange of groups with methane; 2.1; -0.4
O=C(O)Cc1ccc(F)cc1 + ClCl (chlorine) → O=C(O)C(Cl)c1ccc(F)cc1 + Cl (hydrogen chloride): chlorination of a saturated carbon; -24.9; -24.2
O=C(O)Cc1ccc(F)cc1 + O[N+](=O)[O-] (nitric acid) → O=C(O)Cc1ccc(F)cc1[N+](=O)[O-] + O (water): nitration of the aromatic ring with nitric acid; -27.9; -25.8
O=C(O)NC(F)(F)F + O (water) → NC(F)(F)F + O=C(O)O: hydrolysis of the C(=O)-N bond; -1.8; -2.2
O=C(O)NC(F)(F)F + CN (methylamine) → CNC(=O)NC(F)(F)F + O (water): condensation of the acid with methylamine; -7.2; -6.2
CN=CC=CC(C)(C)C + ClCl (chlorine) → CN=CC=CC(C)(C)CCl + Cl (hydrogen chloride): chlorination of a saturated carbon; -28.2; -27.5
CN=CC=CC(C)(C)C + C=CC=C (1,3-butadiene) → CN=CC1CC=CCC1C(C)(C)C: Diels-Alder reaction with 1,3-butadiene; -31.4; -16.1
C=CCOC(=O)C(N)CO + C=CC=C (1,3-butadiene) → NC(CO)C(=O)OCC1CC=CCC1: Diels-Alder reaction with 1,3-butadiene; -40.8; -25.1
C=CCOC(=O)C(N)CO + C (methane) → C=CC (propene) + COC(=O)C(N)CO: exchange of groups with methane; 3.6; 1.6
CC(=O)NCOC(=O)C=Cc1ccc(Cl)cc1 + Cl (hydrogen chloride) → CC(=O)NCOC(=O)CC(Cl)c1ccc(Cl)cc1: addition of hydrogen chloride to the C=C bond; -9.5; 1.5
CC(=O)NCOC(=O)C=Cc1ccc(Cl)cc1 + O (water) → CC(=O)NCOC(=O)CC(O)c1ccc(Cl)cc1: addition of water to the C=C bond; -7.7; 4.0
CN=NCC1CC1 + ClCl (chlorine) → CN=NCC1CC1Cl + Cl (hydrogen chloride): chlorination of a saturated carbon; -27.5; -27.2
CN=NCC1CC1 + ClCl (chlorine) → ClCN=NCC1CC1 + Cl (hydrogen chloride): chlorination of a saturated carbon; -26.6; -26.0
Clc1ccc(Oc2ccccc2)o1 + O[N+](=O)[O-] (nitric acid) → O=[N+]([O-])c1cc(Cl)oc1Oc1ccccc1 + O (water): nitration of the aromatic ring with nitric acid; -24.9; -23.2
Clc1ccc(Oc2ccccc2)o1 + ClCl (chlorine) → Clc1ccc(Oc2ccccc2Cl)o1 + Cl (hydrogen chloride): chlorination of the aromatic ring; -26.4; -25.7
CS(=O)(=O)C1NC(=O)C1OC(F)(F)F + ClCl (chlorine) → CS(=O)(=O)C1(Cl)NC(=O)C1OC(F)(F)F + Cl (hydrogen chloride): chlorination of a saturated carbon; -27.9; -27.0
CS(=O)(=O)C1NC(=O)C1OC(F)(F)F + ClCl (chlorine) → CS(=O)(=O)C1NC(=O)C1(Cl)OC(F)(F)F + Cl (hydrogen chloride): chlorination of a saturated carbon; -22.8; -22.0
CC(=O)Oc1nccc(-c2ccccc2)n1 + ClCl (chlorine) → O=C(CCl)Oc1nccc(-c2ccccc2)n1 + Cl (hydrogen chloride): chlorination of a saturated carbon; -22.7; -21.7
CC(=O)Oc1nccc(-c2ccccc2)n1 + O[N+](=O)[O-] (nitric acid) → CC(=O)Oc1nccc(-c2ccc([N+](=O)[O-])cc2)n1 + O (water): nitration of the aromatic ring with nitric acid; -29.6; -28.1